# Electron affinities of radicals (computed, gas phase, 298.15 K, ±0.5 kcal/mol)

| radical | anion | electron affinity (kcal/mol) |
| --- | --- | --- |
| COC(=O)[CH]OCC(N)=O | COC(=O)[CH-]OCC(N)=O | 47.4 |
| COC(=O)CO[CH]C(N)=O | COC(=O)CO[CH-]C(N)=O | 31.6 |
| COC(=O)COCC([NH])=O | COC(=O)COCC([NH-])=O | 72.6 |